# Proton affinities, calculated (gas phase, 298.15 K, ±0.4 kcal/mol)

## NCc1cnsc1

ion formed: atom | proton affinity (kcal/mol)
NCc1c[nH+]sc1: N | 215.8
[NH3+]Cc1cnsc1: N | 214.1

## NCc1n[nH]c(O)n1

[NH3+]Cc1n[nH]c(O)n1: N | 222.3
NCc1n[nH]c(O)[nH+]1: N | 219.6
NCc1nc(O)[nH][nH+]1: N | 218.5
NCc1n[nH]c([OH2+])n1: O | 156.5

## NCc1nc(Cl)no1

[NH3+]Cc1nc(Cl)no1: N | 205.0
NCc1[nH+]c(Cl)no1: N | 204.1
NCc1nc(Cl)[nH+]o1: N | 194.5

## NCc1nccnc1O

NCc1ncc[nH+]c1O: N | 224.1
NCc1[nH+]ccnc1O: N | 223.9
[NH3+]Cc1nccnc1O: N | 222.5

## NCc1nccnn1

NCc1nccn[nH+]1: N | 222.4
[NH3+]Cc1nccnn1: N | 219.9
NCc1nncc[nH+]1: N | 213.3
NCc1ncc[nH+]n1: N | 209.5

## NCc1ncnn1CN

NCc1[nH+]cnn1CN: N | 229.1
NCn1ncnc1C[NH3+]: N | 223.3
NCc1ncnn1C[NH3+]: N | 221.2
NCc1nc[nH+]n1CN: N | 219.9

## NCc1ncon1

[NH3+]Cc1ncon1: N | 211.8
NCc1noc[nH+]1: N | 205.9
NCc1nco[nH+]1: N | 202.6

## NCc1nncs1

NCc1[nH+]ncs1: N | 220.1
NCc1n[nH+]cs1: N | 218.6

## NCc1nnn[nH]1

NCc1[nH]nn[nH+]1: N | 211.9
NCc1n[nH+]n[nH]1: N | 211.0
NCc1nn[nH+][nH]1: N | 196.9

## NCc1nnon1

[NH3+]Cc1nnon1: N | 202.6
NCc1non[nH+]1: N | 188.2
NCc1nno[nH+]1: N | 185.6
NCc1n[nH+]on1: N | 172.4

## NCc1nnsn1

[NH3+]Cc1nnsn1: N | 212.0
NCc1nsn[nH+]1: N | 208.2
NCc1nns[nH+]1: N | 198.4
NCc1n[nH+]sn1: N | 192.3

## NCc1nsnc1CO

[NH3+]Cc1nsnc1CO: N | 221.4
NCc1[nH+]snc1CO: N | 211.5
NCc1ns[nH+]c1CO: N | 210.0